Distorted molecules: calculated positions (Å) and forces (eV/Å, ±0.009); atoms in the order of the SMILES, hydrogens last

# C[Si](C)(C)[C@@H]1C=C[C@H](C(=O)O)C=C1

Energy above the relaxed shape: 5.774 eV

atom x y z Fx Fy Fz
C1 -1.659 0.840 2.540 -2.112 2.744 -2.637
Si2 -0.889 -0.398 1.436 4.313 5.028 -1.198
C3 1.062 -0.069 1.472 -0.511 -0.874 3.791
C4 -1.173 -1.983 1.932 -2.525 -7.005 1.565
C5 -1.211 -0.153 -0.413 -3.780 6.716 2.949
C6 -0.654 -1.115 -1.143 1.105 -5.244 -3.107
C7 0.297 -0.992 -2.016 4.350 0.862 -4.170
C8 0.933 0.408 -2.411 -2.035 -3.535 2.051
C9 2.323 0.426 -1.924 -8.820 12.052 -9.039
O10 3.051 -0.142 -1.406 11.100 -13.026 9.899
O11 2.759 1.668 -2.316 4.783 2.631 0.985
C12 0.189 1.445 -1.641 2.712 4.992 -5.663
C13 -0.889 1.318 -0.989 -3.296 -3.051 5.175
H14 -1.395 0.822 3.545 0.395 -0.514 1.855
H15 -1.379 1.933 2.217 -0.542 -1.954 0.309
H16 -2.801 0.766 2.421 1.479 0.216 0.446
H17 1.645 -0.707 0.837 0.198 -0.476 -0.276
H18 1.440 -0.250 2.621 -0.865 -0.064 -2.524
H19 1.432 0.928 1.361 -0.273 0.891 -0.558
H20 -0.985 -2.270 3.049 -0.084 0.659 -2.108
H21 -0.595 -2.681 1.250 -0.281 0.620 1.033
H22 -2.275 -2.386 1.727 1.941 1.062 0.476
H23 -2.305 -0.200 -0.362 -0.327 -0.293 -0.504
H24 -1.065 -2.097 -1.157 -0.360 -0.875 0.669
H25 0.859 -1.801 -2.653 -1.793 1.006 1.602
H26 0.936 0.550 -3.498 -0.124 0.168 0.386
H27 3.850 1.729 -1.846 -4.932 -0.277 -2.199
H28 0.370 2.528 -2.128 -0.070 -2.218 1.530
H29 -1.449 2.119 -0.482 0.352 -0.243 -0.736

# CC(=O)N(C)[C@H]1CN[C@H]2OOC[C@H]21

Energy above the relaxed shape: 6.230 eV

atom x y z Fx Fy Fz
C1 3.318 0.727 -0.398 1.085 -0.258 -2.558
C2 1.798 0.936 -0.794 4.630 -7.281 4.386
O3 1.335 1.852 -1.285 -2.555 6.252 -3.436
N4 1.088 -0.166 -0.437 -3.915 -1.265 -0.777
C5 1.359 -1.443 0.260 4.483 4.853 2.841
C6 -0.604 0.023 -0.857 10.265 0.784 -1.220
C7 -1.195 -1.246 -0.816 -2.925 -4.111 2.403
N8 -2.576 -0.747 -0.864 -1.808 -0.795 1.554
C9 -2.482 0.378 0.074 -5.586 1.734 1.184
O10 -2.773 0.030 1.498 0.580 0.375 -1.032
O11 -1.433 -0.093 2.103 -1.310 -3.390 2.341
C12 -0.756 0.963 1.729 0.136 1.976 -4.694
C13 -1.002 0.939 0.144 -6.088 6.397 -0.443
H14 3.717 -0.286 -1.032 -0.981 2.779 1.941
H15 3.441 0.563 0.723 0.114 0.449 -1.646
H16 3.873 1.658 -0.887 -0.884 -1.996 1.565
H17 1.312 -2.199 -0.386 -0.981 -3.275 -2.116
H18 2.522 -1.421 0.538 -2.330 -0.038 -0.451
H19 0.866 -1.482 1.246 -0.206 -0.405 -0.765
H20 -0.458 0.392 -1.880 -0.565 0.306 0.550
H21 -0.961 -1.899 0.153 -0.507 1.429 -1.974
H22 -1.136 -1.835 -1.682 1.071 -0.879 -1.072
H23 -3.426 -1.482 -0.735 2.852 2.518 0.071
H24 -3.479 1.102 -0.180 2.996 -1.551 0.798
H25 0.276 0.836 1.616 1.865 -0.593 1.406
H26 -1.058 1.914 2.153 -0.053 0.140 0.002
H27 -1.092 2.235 -0.284 0.620 -4.153 1.140